Computed molecules in contact (isolated molecules, best geometry found, against the relaxed molecules far apart, from a machine-learned potential, ±0.4 kJ/mol):

pair: binding energy (kJ/mol) | closest contact
dichloromethane, ClCCl with hydrogen chloride, Cl: 11.5 | Cl···H 2.55 Å
ethylene, C=C with hydroxylamine, NO: 14.0 | H···H 2.40 Å
tetramethylammonium, C[N+](C)(C)C with chlorobenzene, Clc1ccccc1: 42.4 | H···C 2.70 Å
methylammonium, C[NH3+] with formamide, NC=O: 117.9 | H···O 1.60 Å